A distorted molecule: calculated positions (nm) and forces (kJ/mol/nm, ±9); atoms in the order of the SMILES, hydrogens last

C=C[C@H](CC#N)C[C@H](C=C)OC(C)=O:

Energy above the relaxed shape: 28.2 kJ/mol

Positions:
C1 -0.1291 -0.1910 0.3245
C2 -0.1282 -0.0915 0.2360
C3 -0.0231 -0.0734 0.1306
C4 0.0497 0.0610 0.1500
C5 -0.0382 0.1756 0.1272
N6 -0.1093 0.2646 0.1070
C7 -0.0864 -0.0888 -0.0081
C8 0.0079 -0.0736 -0.1276
C9 0.1335 -0.1533 -0.1127
C10 0.2576 -0.1056 -0.1205
O11 0.0428 0.0644 -0.1474
C12 -0.0457 0.1373 -0.2198
C13 0.0021 0.2757 -0.2201
O14 -0.1456 0.0907 -0.2680
H15 -0.2076 -0.2001 0.3981
H16 -0.0512 -0.2661 0.3253
H17 -0.2079 -0.0177 0.2373
H18 0.0528 -0.1508 0.1437
H19 0.1335 0.0692 0.0810
H20 0.0882 0.0670 0.2517
H21 -0.1308 -0.1886 -0.0133
H22 -0.1684 -0.0179 -0.0205
H23 -0.0461 -0.1070 -0.2163
H24 0.1174 -0.2590 -0.0947
H25 0.3426 -0.1712 -0.1095
H26 0.2764 -0.0009 -0.1394
H27 -0.0304 0.3294 -0.1348
H28 0.1045 0.2881 -0.2410
H29 -0.0553 0.3283 -0.3103

Forces:
C1 -1 3 -1
C2 -5 -3 6
C3 6 6 3
C4 4 -6 -20
C5 4 -12 3
N6 -16 14 4
C7 -2 -44 -6
C8 26 4 -7
C9 36 -9 -3
C10 -24 13 -8
O11 -2 -545 87
C12 182 -841 608
C13 -2558 1998 -3580
O14 104 269 -59
H15 0 -1 2
H16 6 0 -1
H17 -1 1 -3
H18 -7 5 -1
H19 -3 -4 5
H20 6 0 16
H21 10 23 2
H22 -9 14 -2
H23 5 -2 7
H24 0 -12 6
H25 8 -11 3
H26 -4 -6 2
H27 -77 256 1025
H28 1176 -136 147
H29 1137 -972 1762